## Electron affinities of radicals, computed (gas phase, 298.15 K, ±0.6 kcal/mol)

radical: anion, electron affinity (kcal/mol)
NCOC(=O)[CH]c1ccccc1: NCOC(=O)[CH-]c1ccccc1, 48.3
[NH]c1ccc(CC(=O)OCB(O)O)cc1: [NH-]c1ccc(CC(=O)OCB(O)O)cc1, 47.3
Nc1ccc([CH]C(=O)OCB(O)O)cc1: Nc1ccc([CH-]C(=O)OCB(O)O)cc1, 49.3
Nc1ccc(CC(=O)OCB([O])O)cc1: Nc1ccc(CC(=O)OCB([O-])O)cc1, 73.0
[NH]c1ccc(CC(=O)OCC(F)(F)F)cc1: [NH-]c1ccc(CC(=O)OCC(F)(F)F)cc1, 44.3
Nc1ccc([CH]C(=O)OCC(F)(F)F)cc1: Nc1ccc([CH-]C(=O)OCC(F)(F)F)cc1, 47.4
[NH]c1ccc(CC(=O)OCC=O)cc1: [NH-]c1ccc(CC(=O)OCC=O)cc1, 45.1
Nc1ccc([CH]C(=O)OCC=O)cc1: Nc1ccc([CH-]C(=O)OCC=O)cc1, 47.9
Nc1ccc(CC(=O)O[CH]C=O)cc1: Nc1ccc(CC(=O)O[CH-]C=O)cc1, 45.9
[NH]c1ccc(COC(=O)CCO)cc1: [NH-]c1ccc(COC(=O)CCO)cc1, 47.2
Nc1ccc(COC(=O)[CH]CO)cc1: Nc1ccc(COC(=O)[CH-]CO)cc1, 47.1
Nc1ccc(COC(=O)CC[O])cc1: Nc1ccc(COC(=O)CC[O-])cc1, 54.6
O=C([CH]B(O)O)OCC1CCC1: O=C([CH-]B(O)O)OCC1CCC1, 56.8
[O]B(O)CC(=O)OCC1CCC1: O=C(CB([O-])O)OCC1CCC1, 72.4
O=C([CH]Br)OCBr: O=C([CH-]Br)OCBr, 53.9
O=C([CH]Br)OCC(F)(F)F: O=C([CH-]Br)OCC(F)(F)F, 56.2
O=C([CH]Br)OCC1CC1: O=C([CH-]Br)OCC1CC1, 47.3
O=C([CH]Br)OCCc1ccccc1: O=C([CH-]Br)OCCc1ccccc1, 50.5
O=C([CH]Br)OCCl: O=C([CH-]Br)OCCl, 53.5